## Reaction thermochemistry, computed (isolated molecules, 298.15 K, machine-learned potential, ±0.6 kcal/mol)

| reaction | type | reaction enthalpy (kcal/mol) |
| --- | --- | --- |
| CC(C)CC#CCS + chlorine (ClCl) ⇌ CC(CCl)CC#CCS + hydrogen chloride (Cl) | chlorination of a saturated carbon | -29.4 |
| CC(C)CC#CCS + chlorine (ClCl) ⇌ CC(C)C(Cl)C#CCS + hydrogen chloride (Cl) | chlorination of a saturated carbon | -27.8 |
| CC(C)CC#CCS + hydrogen ([H][H]) ⇌ CC(C)CC=CCS | hydrogenation of the C#C bond to C=C | -40.6 |
| CC(C)CC#CCS + methane (C) ⇌ C#CCS + CCC(C)C | exchange of groups with methane | 8.0 |
| C#CC(C)F + chlorine (ClCl) ⇌ C#CC(F)CCl + hydrogen chloride (Cl) | chlorination of a saturated carbon | -25.5 |
| C#CC(C)F + methane (C) ⇌ fluoromethylacetylene (C#CCF) + ethane (CC) | exchange of groups with methane | 7.4 |
| C#CC(C)F + methane (C) ⇌ acetylene (C#C) + CC(C)F | exchange of groups with methane | 1.6 |
| C#CC(C)F + chlorine (ClCl) ⇌ C#CC(C)(F)Cl + hydrogen chloride (Cl) | chlorination of a saturated carbon | -28.7 |
| C#CC(C)F + hydrogen ([H][H]) ⇌ C=CC(C)F | hydrogenation of the C#C bond to C=C | -43.4 |
| CCCC(C)(C)C(N)=O + water (O) ⇌ CCCC(C)(C)C(=O)O + ammonia (N) | hydrolysis of the C(=O)-N bond | 0.2 |
| CCCC(C)(C)C(N)=O + chlorine (ClCl) ⇌ CCCC(C)(CCl)C(N)=O + hydrogen chloride (Cl) | chlorination of a saturated carbon | -27.9 |
| CCCC(C)(C)C(N)=O + methane (C) ⇌ acetamide (CC(N)=O) + CCCC(C)C | exchange of groups with methane | 4.1 |
| CCCC(C)(C)C(N)=O + chlorine (ClCl) ⇌ CCC(Cl)C(C)(C)C(N)=O + hydrogen chloride (Cl) | chlorination of a saturated carbon | -31.3 |
| Nc1cc(C(=O)O)no1 + chlorine (ClCl) ⇌ Nc1onc(C(=O)O)c1Cl + hydrogen chloride (Cl) | chlorination of the aromatic ring | -23.1 |
| Nc1cc(C(=O)O)no1 ⇌ Nc1ccno1 + carbon dioxide (O=C=O) | loss of carbon dioxide | -7.1 |
| Nc1cc(C(=O)O)no1 + methylamine (CN) ⇌ CNC(=O)c1cc(N)on1 + water (O) | condensation of the acid with methylamine | -10.8 |
| Nc1cc(C(=O)O)no1 + methanol (CO) ⇌ COC(=O)c1cc(N)on1 + water (O) | esterification with methanol | -4.4 |
| Nc1cc(C(=O)O)no1 + nitric acid (O[N+](=O)[O-]) ⇌ Nc1onc(C(=O)O)c1[N+](=O)[O-] + water (O) | nitration of the aromatic ring with nitric acid | -25.4 |
| NC(=O)N1CCCCC1 + water (O) ⇌ ammonia (N) + O=C(O)N1CCCCC1 | hydrolysis of the C(=O)-N bond | -1.9 |
| NC(=O)N1CCCCC1 + chlorine (ClCl) ⇌ NC(=O)N1CCCC(Cl)C1 + hydrogen chloride (Cl) | chlorination of a saturated carbon | -31.9 |
| NC(=O)N1CCCCC1 + chlorine (ClCl) ⇌ NC(=O)N1CCC(Cl)CC1 + hydrogen chloride (Cl) | chlorination of a saturated carbon | -32.0 |
| C=CC1COC(CO)C1 + hydrogen bromide (Br) ⇌ OCC1CC(CCBr)CO1 | addition of hydrogen bromide to the C=C bond | -16.5 |
| C=CC1COC(CO)C1 + 1,3-butadiene (C=CC=C) ⇌ OCC1CC(C2CC=CCC2)CO1 | Diels-Alder reaction with 1,3-butadiene | -39.5 |
| C=CC1COC(CO)C1 + hydrogen bromide (Br) ⇌ CC(Br)C1COC(CO)C1 | addition of hydrogen bromide to the C=C bond | -19.5 |
| C=CC1COC(CO)C1 + water (O) ⇌ OCCC1COC(CO)C1 | addition of water to the C=C bond | -8.7 |
| C=CC1COC(CO)C1 + methane (C) ⇌ C=CC1COC(C)C1 + methanol (CO) | exchange of groups with methane | 7.1 |
| C=CC1COC(CO)C1 + hydrogen ([H][H]) ⇌ CCC1COC(CO)C1 | hydrogenation of the C=C bond | -30.0 |
| C=CC1COC(CO)C1 + methane (C) ⇌ ethylene (C=C) + CC1COC(CO)C1 | exchange of groups with methane | 5.2 |
| C=CC1COC(CO)C1 + water (O) ⇌ CC(O)C1COC(CO)C1 | addition of water to the C=C bond | -11.7 |
| CCOC(=S)C[SiH3] + chlorine (ClCl) ⇌ CC(Cl)OC(=S)C[SiH3] + hydrogen chloride (Cl) | chlorination of a saturated carbon | -30.0 |
| CCOC(=S)C[SiH3] + methane (C) ⇌ CCOC=S + CC[SiH3] | exchange of groups with methane | 11.1 |
| CCOC(=S)C[SiH3] + chlorine (ClCl) ⇌ CCOC(=S)C([SiH3])Cl + hydrogen chloride (Cl) | chlorination of a saturated carbon | -23.9 |
| CC(=[N+]=[N-])c1cccs1 + water (O) ⇌ CC(O)c1cccs1 + nitrogen (N#N) | exchange of diazo nitrogen for water | -55.3 |
| CC(=[N+]=[N-])c1cccs1 + nitric acid (O[N+](=O)[O-]) ⇌ CC(=[N+]=[N-])c1sccc1[N+](=O)[O-] + water (O) | nitration of the aromatic ring with nitric acid | -27.6 |
| CC(=[N+]=[N-])c1cccs1 + chlorine (ClCl) ⇌ CC(=[N+]=[N-])c1sccc1Cl + hydrogen chloride (Cl) | chlorination of the aromatic ring | -26.5 |
| CC(=[N+]=[N-])c1cccs1 + chlorine (ClCl) ⇌ CC(=[N+]=[N-])c1ccc(Cl)s1 + hydrogen chloride (Cl) | chlorination of the aromatic ring | -25.2 |
| CC(=[N+]=[N-])c1cccs1 + nitric acid (O[N+](=O)[O-]) ⇌ CC(=[N+]=[N-])c1ccc([N+](=O)[O-])s1 + water (O) | nitration of the aromatic ring with nitric acid | -27.8 |
| CC(=[N+]=[N-])c1cccs1 + chlorine (ClCl) ⇌ [N-]=[N+]=C(CCl)c1cccs1 + hydrogen chloride (Cl) | chlorination of a saturated carbon | -27.2 |
| CC(=[N+]=[N-])c1cccs1 + methane (C) ⇌ ethane (CC) + [N-]=[N+]=Cc1cccs1 | exchange of groups with methane | 5.2 |